Bond lengths and angles, computed (isolated molecules, atoms numbered as in the SMILES, hydrogens last)

**C=CC/N=C/COC(C)=O**

bond    length (Å)
C1=C2   1.332
C2-C3   1.501
C3-N4   1.449
N4=C5   1.263
C5-C6   1.500
C6-O7   1.418
O7-C8   1.351
C8-C9   1.496
C8=O10  1.203

angle      value (degrees)
C1-C2-C3   125.0
C2-C3-N4   111.8
C3-N4-C5   117.2
N4-C5-C6   121.8
C5-C6-O7   112.1
C6-O7-C8   114.7
O7-C8-C9   110.8
O7-C8-O10  123.4
C9-C8-O10  125.8

**C=CC/N=C/CS(C)(=O)=O**

bond    length (Å)
C1=C2   1.331
C2-C3   1.498
C3-N4   1.457
N4=C5   1.268
C5-C6   1.494
C6-S7   1.785
S7-C8   1.764
S7=O9   1.432
S7=O10  1.435

angle      value (degrees)
C1-C2-C3   123.5
C2-C3-N4   109.3
C3-N4-C5   116.9
N4-C5-C6   119.9
C5-C6-S7   110.9
C6-S7-C8   103.6
C6-S7-O9   107.7
C6-S7-O10  107.4
C8-S7-O9   108.5
C8-S7-O10  108.2
O9-S7-O10  120.2

**C=CC/N=C\CS(C)(=O)=O**

bond    length (Å)
C1=C2   1.332
C2-C3   1.498
C3-N4   1.463
N4=C5   1.270
C5-C6   1.505
C6-S7   1.784
S7-C8   1.764
S7=O9   1.432
S7=O10  1.433

angle      value (degrees)
C1-C2-C3   123.9
C2-C3-N4   110.3
C3-N4-C5   119.6
N4-C5-C6   128.1
C5-C6-S7   111.6
C6-S7-C8   103.8
C6-S7-O9   107.2
C6-S7-O10  107.6
C8-S7-O9   108.4
C8-S7-O10  108.2
O9-S7-O10  120.4

**CC(=O)C/C=N/CC#N**

bond   length (Å)
C1-C2  1.504
C2=O3  1.210
C2-C4  1.518
C4-C5  1.491
C5=N6  1.269
N6-C7  1.456
C7-C8  1.467
C8#N9  1.155

angle     value (degrees)
C1-C2-O3  122.5
C1-C2-C4  116.1
O3-C2-C4  121.4
C2-C4-C5  112.2
C4-C5-N6  120.4
C5-N6-C7  115.9
N6-C7-C8  110.1
C7-C8-N9  178.8